# Calculated geometry and vibrations (gas phase, Å, at the energy minimum)

## C/N=C(\Cc1ccc(Cl)cc1)[S@@](C)=O, C10H12ClNOS

26
C/N=C(\Cc1ccc(Cl)cc1)[S@@](C)=O C10H12ClNOS
C -0.161 1.167 -2.668
C -0.822 1.603 -0.102
C 1.456 -2.064 1.391
H -2.326 0.260 0.540
H -0.450 1.144 -3.715
C 0.122 -2.773 -0.495
C -0.434 -0.728 0.674
C -0.687 -1.653 -0.339
H -0.074 -3.492 -1.276
C 1.189 -2.967 0.372
Cl 2.199 -4.361 0.183
S -1.629 1.655 -1.745
H -1.288 0.860 1.844
H 0.157 0.181 -2.335
O -2.588 0.521 -1.809
C 0.641 -0.947 1.534
H 2.285 -2.237 2.061
H 1.760 2.186 1.166
C -1.300 0.504 0.815
H 0.911 3.680 1.537
N 0.034 2.515 0.067
H -1.519 -1.484 -1.010
C 0.774 2.626 1.310
H 0.845 -0.246 2.333
H 0.296 2.135 2.160
H 0.608 1.915 -2.493

Vibrational wavenumbers, cm⁻¹: 18, 49, 71, 81, 112, 142, 168, 177, 210, 237, 282, 301, 325, 342, 376, 387, 405, 419, 454, 508, 570, 642, 675, 693, 703, 759, 820, 847, 865, 898, 954, 968, 978, 1004, 1007, 1037, 1079, 1104, 1120, 1123, 1129, 1157, 1200, 1216, 1234, 1311, 1323, 1328, 1343, 1435, 1440, 1460, 1470, 1473, 1490, 1514, 1530, 1620, 1644, 1719, 3028, 3049, 3066, 3101, 3121, 3130, 3158, 3167, 3180, 3183, 3210, 3211
Zero-point energy: 126.6 kcal/mol
Entropy at 298.15 K (vibrations below 60 cm^-1 counted as 60): 507.8 J/(mol K)
Rotational constants (GHz): 0.960, 0.294, 0.256

## C/N=C(/Cc1ccc(Cl)cc1)c1cccs1, C13H12ClNS

28
C/N=C(/Cc1ccc(Cl)cc1)c1cccs1 C13H12ClNS
C -0.910 3.051 1.527
C 1.000 -2.022 -0.370
H 2.704 0.773 0.477
H -3.214 -0.657 -1.653
N -1.308 -0.056 -2.240
H 1.059 -3.881 0.717
C 2.294 -2.376 1.613
H -2.585 2.121 2.520
H 1.101 -0.297 -2.531
C -0.875 1.320 -0.245
C 1.461 -0.707 -0.451
C -1.864 1.119 0.684
Cl 2.812 -3.418 2.898
H -0.707 3.918 2.133
S 0.040 2.729 0.145
C 0.970 0.185 -1.565
C -0.504 0.479 -1.405
C 1.412 -2.862 0.655
H 0.308 -2.387 -1.118
C 2.765 -1.074 1.557
H -3.005 1.103 -1.636
H 3.450 -0.716 2.311
C -2.736 0.184 -2.159
C -1.884 2.108 1.701
C 2.343 -0.246 0.522
H -2.537 0.276 0.651
H 1.541 1.117 -1.565
H -3.130 0.215 -3.173

Vibrational wavenumbers, cm⁻¹: 19, 25, 44, 51, 97, 153, 165, 183, 228, 255, 289, 304, 343, 384, 414, 419, 471, 489, 511, 560, 580, 642, 647, 689, 700, 716, 756, 765, 823, 841, 850, 867, 873, 918, 923, 962, 984, 1011, 1036, 1064, 1071, 1099, 1114, 1118, 1120, 1157, 1183, 1196, 1224, 1246, 1287, 1308, 1321, 1344, 1390, 1437, 1439, 1468, 1478, 1495, 1512, 1530, 1564, 1622, 1646, 1688, 3020, 3047, 3092, 3115, 3119, 3178, 3181, 3210, 3211, 3218, 3232, 3255
Zero-point energy: 135.8 kcal/mol
Entropy at 298.15 K (vibrations below 60 cm^-1 counted as 60): 513.2 J/(mol K)
Rotational constants (GHz): 0.695, 0.247, 0.217

## C/N=C(\Cc1ccc(Cl)cc1)c1cccs1, C13H12ClNS

28
C/N=C(\Cc1ccc(Cl)cc1)c1cccs1 C13H12ClNS
C -0.643 2.056 -1.014
C -1.208 -0.437 -0.921
H -1.754 -1.305 0.954
C -1.226 -0.424 0.591
Cl 4.264 -0.267 3.078
C 1.621 0.277 3.016
H 1.121 -1.429 -0.413
C 0.160 -0.377 1.195
N -1.390 -1.460 -1.665
C 2.690 -0.313 2.358
H -0.365 3.138 -4.174
H -1.529 -3.522 -1.814
C 0.363 0.242 2.428
H -1.792 0.444 0.930
C -0.397 3.067 -1.978
H -0.967 -2.980 -0.229
H 3.362 -1.381 0.628
C 2.517 -0.933 1.129
C 1.252 -0.960 0.554
H -0.472 0.705 2.937
H -0.595 2.218 0.052
H -0.156 4.090 -1.737
C -0.927 0.838 -1.583
H 1.775 0.760 3.970
C -1.646 -2.754 -1.055
H -2.671 -2.808 -0.682
S -0.888 0.926 -3.301
C -0.498 2.591 -3.256

Vibrational wavenumbers, cm⁻¹: 18, 30, 39, 78, 88, 101, 149, 156, 213, 278, 281, 318, 361, 390, 403, 415, 435, 485, 501, 572, 602, 641, 649, 690, 706, 720, 740, 766, 820, 836, 844, 855, 874, 916, 919, 961, 984, 1014, 1036, 1057, 1086, 1098, 1104, 1122, 1125, 1157, 1197, 1202, 1218, 1267, 1290, 1317, 1329, 1355, 1392, 1434, 1440, 1473, 1482, 1499, 1525, 1532, 1571, 1620, 1647, 1681, 3012, 3060, 3078, 3102, 3131, 3175, 3179, 3211, 3211, 3213, 3226, 3250
Zero-point energy: 135.7 kcal/mol
Entropy at 298.15 K (vibrations below 60 cm^-1 counted as 60): 518.0 J/(mol K)
Rotational constants (GHz): 0.726, 0.224, 0.197

## C/N=C(/Cc1ccc(F)cc1)C(N)=O, C10H11FN2O

25
C/N=C(/Cc1ccc(F)cc1)C(N)=O C10H11FN2O
C 1.240 -1.253 -0.975
H -2.565 2.533 -0.708
H 1.315 -2.708 2.602
H -2.095 -0.207 -0.096
H 1.242 -3.318 -1.619
H -2.624 0.111 1.518
H 1.218 -0.851 -1.979
N -2.105 0.395 0.706
C -1.935 2.590 -1.597
C 1.248 -2.630 -0.787
C -0.230 1.559 -0.326
C 1.291 -2.285 1.610
C -1.130 1.323 0.875
N -0.575 2.111 -1.416
H -1.881 3.625 -1.929
C 1.273 -3.118 0.507
H 1.591 1.637 0.753
C 1.262 -0.379 0.112
H -2.401 2.020 -2.401
H 1.761 1.401 -0.997
H 1.293 -0.240 2.251
C 1.193 1.111 -0.116
C 1.285 -0.909 1.401
O -0.953 1.931 1.913
F 1.283 -4.448 0.698

Vibrational wavenumbers, cm⁻¹: 23, 30, 46, 51, 121, 139, 207, 228, 252, 264, 318, 335, 367, 422, 425, 455, 477, 525, 536, 593, 644, 658, 711, 733, 771, 818, 835, 852, 874, 924, 962, 981, 1036, 1044, 1094, 1112, 1124, 1129, 1177, 1189, 1223, 1236, 1264, 1318, 1322, 1339, 1388, 1446, 1449, 1476, 1492, 1513, 1552, 1626, 1643, 1658, 1716, 1757, 3028, 3060, 3106, 3120, 3126, 3180, 3184, 3214, 3216, 3587, 3726
Zero-point energy: 123.6 kcal/mol
Entropy at 298.15 K (vibrations below 60 cm^-1 counted as 60): 487.3 J/(mol K)
Rotational constants (GHz): 1.369, 0.384, 0.357